# Computed conformers (isolated molecules, atoms numbered as in the SMILES, hydrogens last, machine-learned potential, ±0.004 eV)

## C[Si](C)(C)c1n[nH]c(COC2(Cl)CC2)n1

conformer: shape | relative energy (eV)
- 1: C1-Si2-C5-N6 -114°; N7-C8-C9-O10 21°; C8-C9-O10-C11 -175°; C9-O10-C11-Cl12 73° | 0.000
- 2: C1-Si2-C5-N6 16°; N7-C8-C9-O10 -6°; C8-C9-O10-C11 -177°; C9-O10-C11-Cl12 -70° | 0.004
- 3: C1-Si2-C5-N6 -59°; N7-C8-C9-O10 -92°; C8-C9-O10-C11 52°; C9-O10-C11-Cl12 61° | 0.023

## C[Si](C)(C)c1n[nH]c(/N=C/n2nnnc2CO)n1

- 1: C1-Si2-C5-N6 122°; N7-C8-N9-C10 179°; N9-C10-N11-N12 -176°; N14-C15-C16-O17 121°; C15-C16-O17-H32 70°; hydrogen bond O17-H···N9 2.02 Å | 0.000
- 2: C1-Si2-C5-N6 -112°; N7-C8-N9-C10 -175°; N9-C10-N11-N12 -178°; N14-C15-C16-O17 -2°; C15-C16-O17-H32 4°; hydrogen bond O17-H···N14 2.14 Å | 0.045
- 3: C1-Si2-C5-N6 49°; N7-C8-N9-C10 -170°; N9-C10-N11-N12 180°; N14-C15-C16-O17 103°; C15-C16-O17-H32 -69° | 0.117

## C[Si](C)(C)c1n[nH]c(/N=C\n2nnnc2CO)n1

- 1: C1-Si2-C5-N6 101°; N7-C8-N9-C10 -138°; N9-C10-N11-N12 83°; N14-C15-C16-O17 -155°; C15-C16-O17-H32 57°; hydrogen bond O17-H···N18 1.92 Å | 0.000
- 2: C1-Si2-C5-N6 -8°; N7-C8-N9-C10 172°; N9-C10-N11-N12 141°; N14-C15-C16-O17 46°; C15-C16-O17-H32 -48° | 0.069
- 3: C1-Si2-C5-N6 4°; N7-C8-N9-C10 162°; N9-C10-N11-N12 141°; N14-C15-C16-O17 147°; C15-C16-O17-H32 175° | 0.085
- 4: C1-Si2-C5-N6 148°; N7-C8-N9-C10 -180°; N9-C10-N11-N12 138°; N14-C15-C16-O17 50°; C15-C16-O17-H32 -50° | 0.085
- 5: C1-Si2-C5-N6 139°; N7-C8-N9-C10 -143°; N9-C10-N11-N12 45°; N14-C15-C16-O17 123°; C15-C16-O17-H32 -72° | 0.148

## C[Si](C)(C)c1nc(C#Cc2ccccc2)c(CO)c(C(N)=O)c1Cl

- 1: C1-Si2-C5-N6 2°; C7-C16-C17-O18 96°; C16-C17-O18-H41 66°; C16-C19-C20-N21 -121°; C19-C20-N21-H42 -16°; hydrogen bond O18-H···O22 2.00 Å | 0.000
- 2: C1-Si2-C5-N6 2°; C7-C16-C17-O18 93°; C16-C17-O18-H41 -69°; C16-C19-C20-N21 62°; C19-C20-N21-H42 -18°; hydrogen bond N21-H···O18 2.15 Å | 0.087
- 3: C1-Si2-C5-N6 -2°; C7-C16-C17-O18 153°; C16-C17-O18-H41 80°; C16-C19-C20-N21 120°; C19-C20-N21-H42 176°; hydrogen bond O18-H···O22 2.04 Å | 0.098
- 4: C1-Si2-C5-N6 173°; C7-C16-C17-O18 -156°; C16-C17-O18-H41 -78°; C16-C19-C20-N21 -119°; C19-C20-N21-H42 -176°; hydrogen bond O18-H···O22 2.04 Å | 0.149